# Geometry, calculated (gas phase, Å, at the energy minimum)

24
C7H13BrClNS
C 1.08 1.48 -0.65
H -1.74 -1.73 1.97
H -0.18 2.61 -1.98
C 0.73 0.09 -1.19
C -1.96 -2.23 1.04
C 0.32 0.21 1.23
H -0.02 0.17 -1.98
H 0.70 -1.65 0.15
H 2.13 1.50 -0.33
H -0.41 0.04 2.01
H 1.07 3.58 -1.16
H -0.34 -3.46 1.17
H -1.48 -4.00 0.15
C 0.16 -0.71 0.01
H -0.82 1.81 0.34
Cl 0.75 2.89 1.70
H -3.04 -2.35 0.98
C 0.22 1.59 0.61
H 1.32 0.10 1.66
H 1.59 -0.40 -1.63
N -1.33 -3.53 1.04
C 0.84 2.62 -1.61
Br 1.99 2.47 -3.17
S -1.57 -1.11 -0.35
SMILES: NCS[C@H]1C[C@@H](CBr)[C@H](Cl)C1

28
C13H14O
C 2.55 3.05 2.46
H 2.69 3.55 3.40
C 3.31 3.18 1.34
C 1.74 1.74 0.83
C -3.19 -1.17 -0.78
C 1.52 0.63 -1.38
H -3.38 -0.10 -0.75
H -4.06 -1.69 -0.39
H -0.83 -3.32 0.57
H 0.74 1.75 2.77
H 1.22 -0.40 -3.23
C -1.94 -1.53 0.02
H -0.42 0.25 1.37
H 2.39 1.17 -1.72
H -1.55 -3.38 -1.04
C -0.26 -0.95 -1.78
H -3.07 -1.45 -1.83
C 0.86 -0.25 -2.22
H -2.11 -1.24 1.06
H -2.57 -3.57 0.39
C 1.53 2.10 2.13
H -0.76 -1.63 -2.45
C -0.73 -0.78 -0.47
C -0.06 0.11 0.36
H 4.17 3.77 1.11
C -1.70 -3.04 -0.01
C 1.07 0.82 -0.07
O 2.83 2.39 0.34
SMILES: CC(C)c1cccc(-c2ccco2)c1

29
C10H16N2O
C 1.95 0.48 0.06
C 1.02 -2.60 1.64
H 2.63 -0.19 2.04
N 0.05 2.60 -1.17
C -1.83 1.08 -0.75
C 0.02 -0.86 0.31
H -2.13 -0.96 -1.37
O -0.46 3.08 -2.43
H 1.05 -4.80 2.22
H -2.04 1.71 0.12
H -0.99 3.83 -2.16
C -0.33 1.20 -1.03
H 2.25 0.16 -0.94
C 0.43 0.59 0.13
C 2.27 -0.61 1.09
H 0.20 -1.40 -0.63
N 0.98 -1.30 1.32
C -2.25 -0.36 -0.46
H -1.62 -0.47 1.61
H 2.46 1.42 0.29
C 1.04 -3.78 1.93
H -2.39 1.48 -1.59
H 3.02 -1.31 0.73
H -1.71 -2.04 0.81
H 0.15 1.13 1.04
H 1.06 2.63 -1.31
H -3.31 -0.38 -0.21
C -1.44 -0.99 0.67
H -0.09 0.65 -1.96
SMILES: C#CN1CC[C@H]2[C@H](NO)CCC[C@@H]21

29
C10H16N2O
N 0.26 0.05 1.96
H 0.67 -1.57 -2.16
C -2.31 0.76 -1.11
H 1.24 2.33 1.06
C -0.06 -2.11 -0.21
C 1.18 0.59 -0.26
H -0.94 -1.92 0.41
H 2.23 -0.13 1.45
H 2.14 0.51 -0.79
H -1.12 2.28 1.00
C -0.68 2.13 0.02
H -0.65 -0.20 1.59
C 0.86 2.04 0.08
H 2.08 -2.03 -0.06
H 0.20 0.73 -2.17
H 1.28 -2.42 1.46
C 0.04 0.22 -1.21
C -3.39 0.69 -1.63
O 0.43 -0.82 3.09
H 1.29 2.70 -0.67
H -4.36 0.62 -2.07
H -1.01 2.93 -0.64
C 1.28 -0.33 0.97
C -0.13 -1.27 -1.48
H -0.09 -3.17 -0.48
N -1.10 0.82 -0.51
H 0.53 -0.20 3.81
C 1.21 -1.80 0.56
H -1.08 -1.42 -2.01
SMILES: C#CN1CC[C@H]2[C@@H](NO)CCC[C@H]21